# Bonds broken and formed (computed, gas phase, 298.15 K, bond dissociation enthalpies in kJ/mol, machine-learned potential, ±2 kJ/mol)

CC(=O)NC(Cl)Cc1ccncc1 + S -> CC(=O)NC(S)Cl + Cc1ccncc1: ΔH 35 kJ/mol
  broken: C-C in CC(=O)NC(Cl)Cc1ccncc1 315, S-H in S 380
  formed: C-S in CC(=O)NC(S)Cl 280, C-H in Cc1ccncc1 380